Calculated isomers (gas phase, 298.15 K):

C17H28N6 (±0.014 eV)

{"isomer": "CC(C)[C@H]1C[C@H](NN)[C@@H]2CC[C@@H](C#Cc3cnn[nH]3)CC[C@H]2N1", "delta_h_relative_to_the_lowest_isomer_listed_ev": 0.000}
{"isomer": "CC(C)[C@H]1C[C@@H](NN)[C@H]2CC[C@@H](C#Cc3cnn[nH]3)CC[C@H]2N1", "delta_h_relative_to_the_lowest_isomer_listed_ev": 0.053}
{"isomer": "CC(C)[C@H]1C[C@H](NN)[C@@H]2CC[C@@H](C#Cc3cnn[nH]3)CC[C@@H]2N1", "delta_h_relative_to_the_lowest_isomer_listed_ev": 0.104}
{"isomer": "CC(C)[C@H]1C[C@@H](NN)[C@H]2CC[C@@H](C#Cc3cnn[nH]3)CC[C@@H]2N1", "delta_h_relative_to_the_lowest_isomer_listed_ev": 0.214}

C9H10O2 (±0.02 eV)

{"isomer": "O=Cc1cccc(CCO)c1", "delta_h_relative_to_the_lowest_isomer_listed_ev": 0.000}
{"isomer": "C=C(O)COc1ccccc1", "delta_h_relative_to_the_lowest_isomer_listed_ev": 0.692}
{"isomer": "C=C(C)C(=O)Cc1ccco1", "delta_h_relative_to_the_lowest_isomer_listed_ev": 0.932}
{"isomer": "C#CC[C@H]1COC(=O)[C@@H]1C=C", "delta_h_relative_to_the_lowest_isomer_listed_ev": 1.815}

C7H11NO4 (±0.01 eV)

{"isomer": "NC(=O)[C@H](O)CC(=O)C[C@H]1CO1", "delta_h_relative_to_the_lowest_isomer_listed_ev": 0.000}
{"isomer": "NC(=O)[C@H](O)CC(=O)C[C@@H]1CO1", "delta_h_relative_to_the_lowest_isomer_listed_ev": 0.005}